**Calculated reaction enthalpies from bond strengths (gas phase, 298.15 K, bond dissociation enthalpies in kJ/mol, machine-learned potential, ±3 kJ/mol)**

CS(=O)(=O)c1csc([N+](=O)[O-])n1 + ClCl → Cl + O=[N+]([O-])c1nc(S(=O)(=O)CCl)cs1: ΔH -95 kJ/mol
  broken: H-C in CS(=O)(=O)c1csc([N+](=O)[O-])n1 439, Cl-Cl in ClCl 242
  formed: H-Cl in Cl 431, C-Cl in O=[N+]([O-])c1nc(S(=O)(=O)CCl)cs1 345

Fc1ccc(CN=Cc2ccco2)cc1 + ClCl → Fc1ccc(Cl)cc1 + ClCN=Cc1ccco1: ΔH -81 kJ/mol
  broken: C-C in Fc1ccc(CN=Cc2ccco2)cc1 355, Cl-Cl in ClCl 242
  formed: C-Cl in Fc1ccc(Cl)cc1 406, C-Cl in ClCN=Cc1ccco1 272